## Enthalpies of isomers (computed, isolated molecules, 298.15 K, ±1.1 kJ/mol)

### C7H15N3O4S

| isomer | relative enthalpy (kJ/mol) |
| --- | --- |
| CS(=O)(=O)[C@]12CNCC[C@@H]1O[C@]2(N)NO | 73.3 |
| CS(=O)(=O)[C@]12CNCC[C@H]1O[C@@]2(N)NO | 3.0 |
| CS(=O)(=O)[C@]12CNCC[C@H]1O[C@]2(N)NO | 0.0 |

### C9H8FN5O2

| isomer | relative enthalpy (kJ/mol) |
| --- | --- |
| O/N=C(\C[C@H](F)c1conn1)c1ncccn1 | 2.3 |
| O/N=C(/C[C@H](F)c1conn1)c1ncccn1 | 0.0 |